# Conformers, computed (gas phase, atoms numbered as in the SMILES, hydrogens last, ±0.1 kcal/mol)

## CC#C[C@H](NB(O)O)C(=O)O

conformer	shape	relative energy (kcal/mol)
1	C3-C4-N5-B6 50°; C4-N5-B6-O7 173°; N5-B6-O7-H17 176°; N5-B6-O8-H18 -13°; C3-C4-C9-O10 125°	0.00
2	C3-C4-N5-B6 52°; C4-N5-B6-O7 173°; N5-B6-O7-H17 177°; N5-B6-O8-H18 -13°; C3-C4-C9-O10 124°	0.01
3	C3-C4-N5-B6 164°; C4-N5-B6-O7 -10°; N5-B6-O7-H17 -179°; N5-B6-O8-H18 180°; C3-C4-C9-O10 113°	2.51
4	C3-C4-N5-B6 52°; C4-N5-B6-O7 -7°; N5-B6-O7-H17 -13°; N5-B6-O8-H18 177°; C3-C4-C9-O10 -74°	2.55
5	C3-C4-N5-B6 94°; C4-N5-B6-O7 -178°; N5-B6-O7-H17 180°; N5-B6-O8-H18 -7°; C3-C4-C9-O10 -100°	2.81

19
CC#C[C@H](NB(O)O)C(=O)O conformer 1, 0.00 kcal/mol
C -2.490 2.026 0.479
C -1.253 1.252 0.462
C -0.238 0.600 0.465
C 0.998 -0.193 0.401
N 0.956 -1.238 -0.586
B 0.582 -1.096 -1.945
O 0.742 -2.184 -2.761
O 0.083 0.065 -2.480
C 1.298 -0.808 1.763
O 1.473 -1.979 1.957
O 1.383 0.128 2.717
H -2.891 2.130 -0.527
H -2.313 3.021 0.883
H -3.238 1.532 1.095
H 1.825 0.506 0.221
H 1.247 -2.134 -0.231
H 0.410 -2.005 -3.640
H -0.167 0.709 -1.813
H 1.593 -0.332 3.539

19
CC#C[C@H](NB(O)O)C(=O)O conformer 2, 0.01 kcal/mol
C -2.180 -2.377 -0.428
C -1.307 -1.208 -0.454
C -0.602 -0.229 -0.470
C 0.311 0.924 -0.472
N 1.201 0.950 0.657
B 2.039 -0.109 1.086
O 2.929 0.157 2.092
O 2.011 -1.369 0.541
C -0.485 2.224 -0.509
O -0.381 3.108 0.295
O -1.290 2.274 -1.578
H -1.595 -3.293 -0.368
H -2.788 -2.418 -1.329
H -2.843 -2.339 0.434
H 0.860 0.903 -1.422
H 1.211 1.833 1.140
H 3.411 -0.632 2.341
H 1.243 -1.523 -0.012
H -1.746 3.124 -1.542

19
CC#C[C@H](NB(O)O)C(=O)O conformer 3, 2.51 kcal/mol
C 0.502 -1.896 -3.345
C 0.385 -1.075 -2.144
C 0.298 -0.390 -1.157
C 0.145 0.422 0.054
N 0.127 -0.387 1.241
B 0.321 0.151 2.531
O 0.743 1.459 2.603
O 0.105 -0.671 3.609
C -1.121 1.278 -0.081
O -2.114 1.160 0.579
O -0.971 2.208 -1.042
H 1.520 -2.262 -3.462
H 0.243 -1.316 -4.228
H -0.166 -2.753 -3.291
H 0.975 1.128 0.115
H -0.325 -1.278 1.142
H 0.881 1.790 3.489
H 0.254 -0.267 4.461
H -1.800 2.700 -1.076

19
CC#C[C@H](NB(O)O)C(=O)O conformer 4, 2.55 kcal/mol
C 0.655 -0.553 3.193
C 0.295 -0.597 1.779
C -0.023 -0.633 0.616
C -0.364 -0.661 -0.816
N -0.150 0.609 -1.468
B 1.050 1.365 -1.436
O 2.129 1.047 -0.652
O 1.121 2.465 -2.249
C -1.802 -1.156 -0.942
O -2.122 -2.301 -0.784
O -2.671 -0.176 -1.243
H 1.734 -0.618 3.318
H 0.199 -1.385 3.724
H 0.312 0.375 3.645
H 0.230 -1.455 -1.278
H -0.924 0.947 -2.010
H 1.929 0.389 0.018
H 1.946 2.934 -2.122
H -3.541 -0.593 -1.293

## CC#C[C@H](NC#N)C(=O)O

conformer	shape	relative energy (kcal/mol)
1	C3-C4-N5-C6 51°; C3-C4-C8-O9 102°; C4-C8-O10-H16 177°	0.00
2	C3-C4-N5-C6 166°; C3-C4-C8-O9 101°; C4-C8-O10-H16 178°	0.76
3	C3-C4-N5-C6 75°; C3-C4-C8-O9 132°; C4-C8-O10-H16 -178°	1.00
4	C3-C4-N5-C6 176°; C3-C4-C8-O9 -91°; C4-C8-O10-H16 -179°	1.90
5	C3-C4-N5-C6 71°; C3-C4-C8-O9 153°; C4-C8-O10-H16 11°	2.28

16
CC#C[C@H](NC#N)C(=O)O conformer 1, 0.00 kcal/mol
C 0.298 -3.013 -0.210
C 0.238 -1.556 -0.236
C 0.201 -0.352 -0.252
C 0.184 1.112 -0.201
N 0.439 1.667 1.127
C 1.523 1.214 1.778
N 2.491 0.864 2.312
C -1.193 1.612 -0.612
O -2.029 1.983 0.166
O -1.356 1.562 -1.936
H -0.693 -3.436 -0.062
H 0.939 -3.345 0.604
H 0.702 -3.395 -1.144
H 0.920 1.512 -0.898
H -0.402 1.727 1.686
H -2.261 1.845 -2.122

16
CC#C[C@H](NC#N)C(=O)O conformer 2, 0.76 kcal/mol
C -0.653 -2.621 1.893
C -0.216 -1.516 1.048
C 0.161 -0.609 0.351
C 0.567 0.509 -0.498
N 1.004 1.639 0.317
C 1.672 2.599 -0.353
N 2.308 3.378 -0.932
C -0.612 0.899 -1.395
O -1.331 1.834 -1.183
O -0.741 0.054 -2.423
H -1.638 -2.968 1.589
H 0.043 -3.453 1.824
H -0.707 -2.304 2.933
H 1.400 0.212 -1.135
H 0.259 2.010 0.890
H -1.516 0.336 -2.925

16
CC#C[C@H](NC#N)C(=O)O conformer 3, 1.00 kcal/mol
C 3.000 0.517 -0.735
C 1.628 0.185 -0.370
C 0.496 -0.089 -0.066
C -0.882 -0.444 0.262
N -1.808 -0.079 -0.804
C -1.818 -0.838 -1.905
N -1.784 -1.479 -2.873
C -1.380 0.247 1.525
O -2.437 0.816 1.598
O -0.531 0.098 2.541
H 3.100 1.584 -0.920
H 3.293 -0.018 -1.636
H 3.683 0.241 0.066
H -0.927 -1.519 0.475
H -2.703 0.245 -0.465
H -0.929 0.531 3.306

16
CC#C[C@H](NC#N)C(=O)O conformer 4, 1.90 kcal/mol
C -0.639 2.421 2.177
C -0.174 1.463 1.181
C 0.224 0.678 0.358
C 0.674 -0.313 -0.615
N -0.066 -0.148 -1.867
C 0.319 -0.946 -2.881
N 0.702 -1.600 -3.760
C 0.539 -1.705 0.010
O 1.411 -2.246 0.626
O -0.681 -2.225 -0.200
H 0.157 3.112 2.444
H -0.964 1.905 3.078
H -1.478 2.996 1.789
H 1.733 -0.179 -0.830
H -1.067 -0.121 -1.737
H -0.692 -3.091 0.227

## CC#C[C@H](NC)C(=O)O

conformer	shape	relative energy (kcal/mol)
1	C3-C4-N5-C6 156°; C3-C4-C7-O8 -83°; C4-C7-O9-H18 4°; hydrogen bond O9-H···N5 1.94 Å	0.00
2	C3-C4-N5-C6 76°; C3-C4-C7-O8 -35°; C4-C7-O9-H18 -5°; hydrogen bond O9-H···N5 1.91 Å	0.31
3	C3-C4-N5-C6 -45°; C3-C4-C7-O8 -29°; C4-C7-O9-H18 -6°; hydrogen bond O9-H···N5 1.92 Å	0.35
4	C3-C4-N5-C6 54°; C3-C4-C7-O8 94°; C4-C7-O9-H18 177°	0.68
5	C3-C4-N5-C6 175°; C3-C4-C7-O8 98°; C4-C7-O9-H18 177°	0.90

18
CC#C[C@H](NC)C(=O)O conformer 1, 0.00 kcal/mol
C -0.704 -0.858 3.422
C -0.511 -0.371 2.061
C -0.349 0.050 0.943
C -0.139 0.543 -0.416
N 0.138 -0.567 -1.328
C -0.198 -0.241 -2.712
C 1.063 1.510 -0.416
O 0.973 2.663 -0.108
O 2.207 0.928 -0.781
H -1.757 -0.833 3.694
H -0.350 -1.883 3.516
H -0.153 -0.240 4.127
H -1.007 1.133 -0.726
H -0.365 -1.386 -1.019
H 0.016 -1.097 -3.346
H 0.423 0.590 -3.045
H -1.247 0.044 -2.837
H 1.959 0.015 -1.029

18
CC#C[C@H](NC)C(=O)O conformer 2, 0.31 kcal/mol
C -0.631 -2.908 1.546
C -0.566 -1.617 0.869
C -0.547 -0.544 0.321
C -0.451 0.762 -0.330
N 0.922 1.216 -0.562
C 1.558 0.534 -1.688
C -1.237 1.844 0.437
O -2.268 1.633 1.006
O -0.676 3.053 0.348
H -0.720 -3.718 0.825
H -1.495 -2.942 2.207
H 0.262 -3.077 2.142
H -0.939 0.711 -1.308
H 1.457 1.024 0.277
H 1.538 -0.555 -1.586
H 1.041 0.809 -2.605
H 2.590 0.864 -1.766
H 0.162 2.911 -0.134

18
CC#C[C@H](NC)C(=O)O conformer 3, 0.35 kcal/mol
C -2.043 -1.022 -2.384
C -1.393 -0.598 -1.149
C -0.857 -0.280 -0.117
C -0.192 0.143 1.115
N 0.713 1.287 0.987
C 1.608 1.204 -0.168
C 0.563 -1.022 1.788
O 0.245 -2.170 1.693
O 1.582 -0.601 2.546
H -1.518 -0.625 -3.251
H -3.073 -0.673 -2.419
H -2.046 -2.108 -2.455
H -0.955 0.426 1.846
H 0.170 2.137 0.939
H 2.245 2.085 -0.180
H 1.072 1.130 -1.116
H 2.243 0.326 -0.065
H 1.637 0.362 2.389

18
CC#C[C@H](NC)C(=O)O conformer 4, 0.68 kcal/mol
C 1.326 2.668 1.086
C 0.679 1.400 0.764
C 0.139 0.353 0.502
C -0.517 -0.913 0.119
N -0.280 -1.349 -1.242
C 1.133 -1.441 -1.577
C -2.015 -0.727 0.301
O -2.768 -0.386 -0.569
O -2.396 -0.962 1.567
H 2.320 2.502 1.498
H 0.741 3.220 1.818
H 1.424 3.284 0.194
H -0.187 -1.697 0.803
H -0.762 -0.717 -1.868
H 1.680 -0.503 -1.437
H 1.599 -2.202 -0.951
H 1.227 -1.756 -2.613
H -3.342 -0.774 1.607

## CC#C[C@H](NC1CCC1)C(=O)O

conformer	shape	relative energy (kcal/mol)
1	C3-C4-N5-C6 155°; C4-N5-C6-C7 -174°; C3-C4-C10-O11 -82°; C4-C10-O12-H25 4°; hydrogen bond O12-H···N5 1.93 Å	0.00
2	C3-C4-N5-C6 82°; C4-N5-C6-C7 -176°; C3-C4-C10-O11 -38°; C4-C10-O12-H25 -5°; hydrogen bond O12-H···N5 1.89 Å	0.57
3	C3-C4-N5-C6 81°; C4-N5-C6-C7 -176°; C3-C4-C10-O11 -37°; C4-C10-O12-H25 -4°; hydrogen bond O12-H···N5 1.90 Å	0.57
4	C3-C4-N5-C6 76°; C4-N5-C6-C7 175°; C3-C4-C10-O11 -35°; C4-C10-O12-H25 -5°; hydrogen bond O12-H···N5 1.90 Å	0.69
5	C3-C4-N5-C6 111°; C4-N5-C6-C7 -47°; C3-C4-C10-O11 -54°; C4-C10-O12-H25 -2°; hydrogen bond O12-H···N5 1.86 Å	1.62

## CC#C[C@H](NCl)C(=O)O

conformer	shape	relative energy (kcal/mol)
1	C3-C4-N5-Cl6 176°; C3-C4-C7-O8 90°; C4-C7-O9-H15 177°	0.00
2	C3-C4-N5-Cl6 -178°; C3-C4-C7-O8 -102°; C4-C7-O9-H15 -180°	0.89
3	C3-C4-N5-Cl6 56°; C3-C4-C7-O8 91°; C4-C7-O9-H15 176°	1.12
4	C3-C4-N5-Cl6 62°; C3-C4-C7-O8 -102°; C4-C7-O9-H15 -180°	1.80
5	C3-C4-N5-Cl6 78°; C3-C4-C7-O8 145°; C4-C7-O9-H15 -177°	2.18

15
CC#C[C@H](NCl)C(=O)O conformer 1, 0.00 kcal/mol
C 1.641 -1.910 -1.798
C 0.833 -1.182 -0.827
C 0.167 -0.588 -0.017
C -0.647 0.170 0.932
N -2.056 -0.142 0.692
Cl -3.014 0.666 1.908
C -0.345 1.656 0.737
O -0.948 2.365 -0.019
O 0.689 2.056 1.489
H 2.554 -1.361 -2.020
H 1.090 -2.045 -2.726
H 1.914 -2.890 -1.413
H -0.403 -0.114 1.954
H -2.323 0.333 -0.169
H 0.846 2.986 1.279

15
CC#C[C@H](NCl)C(=O)O conformer 2, 0.89 kcal/mol
C 2.171 -1.814 -1.248
C 1.295 -0.956 -0.459
C 0.583 -0.244 0.203
C -0.310 0.619 0.973
N -1.292 -0.235 1.650
Cl -2.406 0.776 2.531
C -0.918 1.668 0.043
O -0.551 2.806 -0.031
O -1.907 1.145 -0.704
H 2.227 -1.461 -2.276
H 1.796 -2.835 -1.256
H 3.176 -1.821 -0.831
H 0.244 1.164 1.735
H -1.871 -0.670 0.936
H -2.239 1.857 -1.264

15
CC#C[C@H](NCl)C(=O)O conformer 3, 1.12 kcal/mol
C 0.255 2.566 -1.448
C 0.040 1.240 -0.880
C -0.142 0.141 -0.421
C -0.367 -1.175 0.185
N -1.603 -1.318 0.960
Cl -2.972 -0.913 -0.025
C 0.764 -1.444 1.169
O 0.726 -1.151 2.332
O 1.814 -2.018 0.568
H 1.234 2.623 -1.920
H -0.501 2.787 -2.199
H 0.203 3.328 -0.673
H -0.361 -1.947 -0.583
H -1.594 -0.617 1.696
H 2.505 -2.104 1.237

15
CC#C[C@H](NCl)C(=O)O conformer 4, 1.80 kcal/mol
C -2.770 -0.567 0.907
C -1.347 -0.372 0.653
C -0.168 -0.216 0.455
C 1.257 -0.006 0.189
N 1.710 1.392 0.259
Cl 1.447 2.009 1.862
C 1.594 -0.515 -1.207
O 2.135 -1.557 -1.442
O 1.186 0.351 -2.151
H -3.131 -1.451 0.386
H -2.954 -0.696 1.971
H -3.342 0.292 0.561
H 1.862 -0.583 0.886
H 1.096 1.952 -0.325
H 1.426 -0.032 -3.004

## CC#C[C@H](Nc1cccs1)C(=O)O

conformer	shape	relative energy (kcal/mol)
1	C3-C4-N5-C6 59°; C4-N5-C6-C7 14°; C3-C4-C11-O12 99°; C4-C11-O13-H22 177°	0.00
2	C3-C4-N5-C6 159°; C4-N5-C6-C7 19°; C3-C4-C11-O12 -86°; C4-C11-O13-H22 7°	0.26
3	C3-C4-N5-C6 83°; C4-N5-C6-C7 -20°; C3-C4-C11-O12 133°; C4-C11-O13-H22 -178°	0.46
4	C3-C4-N5-C6 176°; C4-N5-C6-C7 148°; C3-C4-C11-O12 96°; C4-C11-O13-H22 178°	0.80